Computed enthalpies of isomers (gas phase, 298.15 K)

**C4H5NO3S (±0.008 eV)**

{"isomer": "CS(=O)(=O)[C@H]1O[C@H]1C#N", "delta_h_relative_to_the_lowest_isomer_listed_ev": 0.140}
{"isomer": "CS(=O)(=O)[C@H]1O[C@@H]1C#N", "delta_h_relative_to_the_lowest_isomer_listed_ev": 0.000}

**C14H24N6O2S2 (±0.04 eV)**

{"isomer": "CS[C@H]1CC[C@H](C(=O)[C@H](NN)[C@@H](Cc2nccs2)NNC=O)N1C", "delta_h_relative_to_the_lowest_isomer_listed_ev": 0.891}
{"isomer": "CC(=O)N[C@H]1S[C@H]([C@@H](NC2CCCCC2)Oc2nnns2)[C@@H]1CN", "delta_h_relative_to_the_lowest_isomer_listed_ev": 0.000}

**C8H14Si (±0.018 eV)**

{"isomer": "C#CC[C@H]1CC[C@H]([SiH3])C1", "delta_h_relative_to_the_lowest_isomer_listed_ev": 0.415}
{"isomer": "CC/C=C/C=C/C=C/[SiH3]", "delta_h_relative_to_the_lowest_isomer_listed_ev": 0.000}
{"isomer": "[SiH3]C=C(C1CC1)C1CC1", "delta_h_relative_to_the_lowest_isomer_listed_ev": 1.013}